Vibrations, calculated (isolated molecules, harmonic)

**C=CC/C=C/N[C@H](C=C)[Si](C)(C)C, C11H21NSi**

Vibrational wavenumbers, cm⁻¹: 34, 42, 44, 80, 96, 97, 136, 144, 157, 164, 174, 182, 190, 213, 217, 226, 273, 298, 321, 344, 369, 452, 522, 559, 592, 614, 642, 673, 680, 702, 705, 738, 767, 801, 821, 865, 866, 882, 905, 917, 928, 942, 952, 960, 1002, 1022, 1025, 1055, 1106, 1133, 1169, 1208, 1248, 1286, 1288, 1294, 1304, 1318, 1325, 1330, 1350, 1386, 1445, 1448, 1458, 1462, 1462, 1469, 1473, 1476, 1479, 1516, 1679, 1689, 1727, 3004, 3007, 3024, 3027, 3028, 3041, 3105, 3107, 3110, 3110, 3115, 3118, 3138, 3138, 3149, 3150, 3155, 3167, 3235, 3237, 3607
Zero-point energy: 184.0 kcal/mol
Entropy at 298.15 K (vibrations below 60 cm^-1 counted as 60): 568.8 J/(mol K)
Rotational constants (GHz): 1.322, 0.323, 0.296

**C=CC/C=C\N[C@H](C=C)[Si](C)(C)C, C11H21NSi**

Vibrational wavenumbers, cm⁻¹: 21, 37, 58, 69, 90, 93, 139, 144, 156, 172, 174, 183, 208, 210, 212, 225, 256, 294, 306, 349, 420, 507, 541, 588, 590, 635, 649, 668, 680, 703, 704, 725, 750, 767, 807, 865, 866, 879, 886, 923, 939, 943, 948, 966, 992, 1025, 1032, 1046, 1090, 1125, 1163, 1203, 1249, 1282, 1286, 1288, 1294, 1317, 1323, 1332, 1354, 1418, 1441, 1448, 1458, 1462, 1462, 1469, 1472, 1479, 1479, 1502, 1679, 1687, 1698, 2994, 3004, 3024, 3026, 3028, 3058, 3106, 3107, 3110, 3110, 3114, 3118, 3137, 3139, 3149, 3156, 3171, 3206, 3238, 3245, 3571
Zero-point energy: 184.0 kcal/mol
Entropy at 298.15 K (vibrations below 60 cm^-1 counted as 60): 568.2 J/(mol K)
Rotational constants (GHz): 1.024, 0.401, 0.373

**C[Si](C)(C)N1CC[C@H]2[C@H](CC[C@H]2NN)C1, C11H25N3Si**

Vibrational wavenumbers, cm⁻¹: 9, 26, 65, 103, 116, 122, 145, 158, 168, 179, 190, 207, 214, 223, 247, 270, 310, 317, 326, 351, 388, 433, 472, 548, 583, 604, 647, 651, 673, 685, 695, 723, 759, 774, 814, 820, 841, 858, 860, 867, 874, 894, 948, 962, 976, 993, 1014, 1033, 1042, 1059, 1095, 1115, 1152, 1178, 1179, 1194, 1213, 1231, 1244, 1270, 1284, 1285, 1288, 1293, 1294, 1299, 1313, 1334, 1340, 1356, 1361, 1377, 1391, 1400, 1412, 1422, 1457, 1459, 1462, 1470, 1471, 1478, 1480, 1492, 1495, 1503, 1506, 1517, 1681, 2909, 2932, 2936, 3016, 3020, 3027, 3028, 3031, 3043, 3051, 3060, 3070, 3085, 3090, 3091, 3102, 3102, 3106, 3109, 3111, 3114, 3116, 3412, 3524, 3552
Zero-point energy: 225.4 kcal/mol
Entropy at 298.15 K (vibrations below 60 cm^-1 counted as 60): 561.1 J/(mol K)
Rotational constants (GHz): 1.134, 0.280, 0.261

**C=C[C@H](O/C=C/[SiH3])C1CCC1, C9H16OSi**

Vibrational wavenumbers, cm⁻¹: 39, 73, 75, 87, 110, 133, 164, 167, 219, 234, 286, 321, 398, 441, 477, 568, 625, 651, 668, 698, 786, 810, 820, 874, 910, 923, 938, 945, 953, 954, 965, 984, 991, 996, 999, 1018, 1070, 1109, 1167, 1183, 1205, 1207, 1241, 1258, 1261, 1262, 1273, 1290, 1308, 1319, 1340, 1383, 1406, 1462, 1483, 1490, 1518, 1640, 1693, 2235, 2243, 2244, 3016, 3053, 3058, 3066, 3070, 3119, 3126, 3137, 3140, 3158, 3177, 3185, 3236
Zero-point energy: 141.7 kcal/mol
Entropy at 298.15 K (vibrations below 60 cm^-1 counted as 60): 476.6 J/(mol K)
Rotational constants (GHz): 1.768, 0.434, 0.380

**C=C[C@H](O/C=C\[SiH3])C1CCC1, C9H16OSi**

Vibrational wavenumbers, cm⁻¹: 21, 54, 64, 77, 81, 103, 116, 185, 214, 288, 314, 339, 388, 444, 515, 581, 653, 668, 687, 711, 732, 778, 806, 815, 906, 926, 942, 948, 950, 954, 964, 964, 970, 989, 1005, 1020, 1047, 1095, 1149, 1156, 1180, 1210, 1246, 1260, 1261, 1264, 1277, 1284, 1310, 1330, 1356, 1387, 1398, 1466, 1484, 1491, 1519, 1652, 1691, 2239, 2243, 2250, 3011, 3064, 3067, 3069, 3073, 3119, 3129, 3140, 3142, 3149, 3160, 3193, 3238
Zero-point energy: 141.5 kcal/mol
Entropy at 298.15 K (vibrations below 60 cm^-1 counted as 60): 484.0 J/(mol K)
Rotational constants (GHz): 1.057, 0.672, 0.455

**CO[C@H]1COCS[C@@H]1S(C)(=O)=O, C6H12O4S2**

Vibrational wavenumbers, cm⁻¹: 48, 56, 109, 144, 153, 181, 188, 236, 241, 257, 290, 311, 341, 374, 410, 476, 481, 526, 572, 692, 732, 754, 761, 826, 846, 937, 970, 978, 989, 1000, 1065, 1100, 1142, 1164, 1177, 1184, 1206, 1239, 1244, 1284, 1335, 1342, 1348, 1363, 1375, 1390, 1418, 1456, 1467, 1478, 1486, 1498, 1506, 1526, 2993, 3006, 3036, 3058, 3065, 3076, 3087, 3128, 3145, 3145, 3169, 3186
Zero-point energy: 119.7 kcal/mol
Entropy at 298.15 K (vibrations below 60 cm^-1 counted as 60): 468.1 J/(mol K)
Rotational constants (GHz): 1.073, 0.617, 0.518